Acidities of COCC(C)CO (calculated, gas phase, 298.15 K, machine-learned potential, ±0.4 kcal/mol):

ion formed	atom	deprotonation enthalpy (kcal/mol)
COCC(C)C[O-]	O	375.0